Distorted molecules: computed positions (Å) and forces (kcal/mol/Å, ±0.2); atoms in the order of the SMILES, hydrogens last

C=CCN/C=C\c1cccs1:

Energy above the relaxed shape: 80.5 kcal/mol

atom x y z Fx Fy Fz
C1 -1.547 -2.111 -1.147 -86.2 -72.6 -167.9
C2 -1.518 -1.548 -2.322 0.9 -0.4 -117.2
C3 -0.820 -0.177 -2.736 -55.8 -83.7 -14.5
N4 -0.281 0.331 -1.631 139.1 46.7 191.3
C5 -0.927 0.942 -0.506 -78.3 23.4 -116.3
C6 -0.647 1.289 0.768 -59.9 2.4 -75.5
C7 0.531 0.936 1.313 82.8 -22.6 138.5
C8 0.722 1.048 2.720 69.1 -5.6 8.2
C9 2.106 0.707 3.246 -67.1 14.0 -156.4
C10 2.887 0.420 2.110 28.5 -50.5 56.0
S11 1.970 0.240 0.652 11.2 14.2 -2.2
H12 -1.118 -1.722 -0.462 116.1 114.1 206.3
H13 -1.934 -3.053 -1.009 -22.2 -43.0 3.5
H14 -1.879 -2.158 -3.222 3.2 22.5 29.8
H15 -1.547 0.530 -3.002 -33.8 16.1 -25.3
H16 -0.103 -0.278 -3.559 -4.6 -4.8 6.2
H17 0.560 -0.145 -1.200 -24.1 7.1 -37.7
H18 -1.853 1.341 -1.034 11.5 -6.3 36.2
H19 -1.432 1.835 1.300 14.4 -7.0 -2.1
H20 0.064 1.534 3.406 -18.9 1.8 -1.0
H21 2.450 0.754 4.197 18.7 4.0 61.3
H22 3.908 -0.132 2.267 -44.9 30.2 -21.3

C=C[C@@H](O/C=C\OC)c1ccc(C#N)cc1:

Energy above the relaxed shape: 187.6 kcal/mol

atom x y z Fx Fy Fz
C1 0.646 -3.685 -1.161 -106.0 -56.9 160.5
C2 -0.294 -2.962 -0.410 50.4 -3.8 -2.7
C3 -0.443 -1.472 -0.680 -35.4 1.7 -64.9
O4 -1.849 -1.199 -0.825 -55.1 -13.9 1.9
C5 -2.522 -0.036 -1.379 263.6 -103.1 38.8
C6 -1.790 0.920 -1.795 24.0 91.5 -40.2
O7 -0.414 1.142 -2.017 -79.2 -116.3 -10.4
C8 -0.102 2.330 -1.597 167.2 86.1 24.9
C9 0.186 -0.572 0.231 -63.6 69.8 156.2
C10 1.452 -0.129 0.262 -7.1 59.1 114.3
C11 2.118 0.673 1.313 -172.0 -44.8 -39.0
C12 1.313 1.190 2.272 -74.1 29.4 88.5
C13 1.804 2.044 3.366 -250.0 -384.3 -505.4
N14 2.216 2.604 4.094 266.5 373.8 485.8
C15 -0.129 0.905 2.505 120.3 -129.3 -259.6
C16 -0.672 -0.035 1.408 2.5 10.9 44.6
H17 1.068 -3.308 -1.972 44.0 30.8 -78.3
H18 0.787 -4.759 -0.728 4.3 47.0 -34.1
H19 -0.735 -3.296 0.603 16.0 5.4 -45.9
H20 -0.027 -1.102 -1.603 14.0 -23.8 -23.0
H21 -3.429 -0.146 -1.257 -199.6 -11.5 20.4
H22 -2.377 1.784 -1.970 -5.8 26.7 -17.0
H23 1.108 2.456 -1.858 -66.0 -3.8 7.0
H24 -0.539 3.155 -2.046 -32.1 32.0 -29.0
H25 -0.019 2.553 -0.548 -17.1 -14.4 22.1
H26 2.109 -0.417 -0.372 91.5 -50.5 -108.7
H27 3.073 0.844 1.350 118.8 20.0 -7.0
H28 -0.756 1.114 3.186 -87.4 48.8 120.7
H29 -1.800 -0.434 1.605 67.5 23.5 -20.6

O=C(O)C[C@@H]1C[C@@H]1Br:

Energy above the relaxed shape: 148.8 kcal/mol

atom x y z Fx Fy Fz
O1 0.577 1.405 2.059 -112.2 -44.8 -143.2
C2 -0.346 1.385 0.914 143.2 123.7 158.0
O3 -1.034 2.529 0.926 -48.9 24.5 64.2
C4 -0.244 0.813 -0.472 -117.0 -29.3 111.0
C5 0.723 -0.162 -0.360 120.4 -214.1 -28.7
C6 0.691 -1.521 -1.223 -242.3 100.3 12.1
C7 0.327 -1.762 0.114 11.8 51.9 70.7
Br8 -1.412 -2.000 1.062 13.2 2.3 -27.4
H9 -1.125 2.966 1.937 22.7 -51.0 -89.2
H10 -0.088 1.473 -1.197 8.8 74.2 -60.5
H11 -1.379 0.482 -0.449 49.1 -6.0 -25.4
H12 1.861 -0.093 -0.273 -46.2 27.2 17.3
H13 -0.600 -1.540 -1.770 86.6 4.9 21.6
H14 1.201 -2.029 -1.854 96.6 -67.9 -83.5
H15 0.966 -2.271 0.805 14.2 4.1 3.0

C[S@@](=O)[C@@H]1C(=O)NC(=O)[C@@H]1CCl:

Energy above the relaxed shape: 108.2 kcal/mol

atom x y z Fx Fy Fz
C1 -0.653 -2.064 -1.762 142.5 120.0 -84.2
S2 0.452 -1.474 -0.287 -83.5 12.1 -24.0
O3 1.534 -0.703 -0.857 48.2 10.3 -17.3
C4 -0.783 0.025 0.236 33.7 -56.9 -29.2
C5 -0.753 0.873 -1.016 -38.0 61.5 -8.4
O6 -1.487 0.925 -1.998 20.9 -29.1 21.9
N7 0.107 1.987 -0.797 -21.1 -68.9 36.3
C8 0.601 1.967 0.489 -199.4 -189.0 -81.3
O9 1.318 2.522 1.086 243.9 219.2 135.2
C10 -0.065 0.846 1.353 18.7 -109.2 -85.0
C11 0.943 -0.128 2.245 -220.3 132.0 101.5
Cl12 -0.114 -1.283 3.211 29.4 19.5 -23.0
H13 -0.845 -1.205 -2.659 6.1 -50.3 70.4
H14 0.017 -2.775 -2.234 9.6 -1.7 -2.5
H15 -1.390 -2.599 -1.475 -128.4 -68.9 50.7
H16 -1.678 -0.592 0.378 -3.4 19.9 5.6
H17 0.251 2.551 -1.578 15.5 31.3 -22.6
H18 -0.905 1.072 1.869 -44.5 43.1 56.1
H19 1.402 0.587 2.849 15.2 14.6 39.9
H20 1.575 -0.442 1.670 155.1 -109.6 -140.1